Bond lengths and angles of CC(C)N1[C@H](O)[C@H](Cl)C[C@@]2(N(C)C)[C@@H]([Si](C)(C)C)NCN[C@H]12 (calculated, gas phase, atoms numbered as in the SMILES, hydrogens last):

bond: length (Å)
- C1-C2: 1.529
- C2-C3: 1.521
- C2-N4: 1.474
- N4-C5: 1.468
- C5-O6: 1.398
- C5-C7: 1.530
- C7-Cl8: 1.786
- C7-C9: 1.529
- C9-C10: 1.545
- C10-N11: 1.492
- N11-C12: 1.458
- N11-C13: 1.458
- C10-C14: 1.569
- C14-Si15: 1.917
- Si15-C16: 1.875
- Si15-C17: 1.866
- Si15-C18: 1.873
- C14-N19: 1.471
- N19-C20: 1.460
- C20-N21: 1.461
- N21-C22: 1.450
- C22-N4: 1.454
- C22-C10: 1.556

angle: value (degrees)
- C1-C2-C3: 111.5
- C1-C2-N4: 114.1
- C3-C2-N4: 109.9
- C2-N4-C5: 114.3
- C2-N4-C22: 113.9
- C5-N4-C22: 114.0
- N4-C5-O6: 112.8
- N4-C5-C7: 108.7
- O6-C5-C7: 112.7
- C5-C7-Cl8: 111.1
- C5-C7-C9: 112.8
- Cl8-C7-C9: 110.2
- C7-C9-C10: 111.4
- C9-C10-N11: 107.2